Vibrations, calculated (gas phase, harmonic):

CP(C)c1cc[nH]c1N[C@H]1Cc2ncnnc2C1, C12H16N5P:

Frequencies (harmonic, cm-1): 19, 27, 35, 69, 81, 112, 143, 153, 198, 206, 219, 254, 274, 292, 316, 351, 370, 407, 428, 460, 485, 522, 543, 564, 632, 648, 674, 682, 692, 724, 730, 754, 770, 820, 828, 844, 864, 880, 889, 905, 906, 922, 927, 954, 968, 976, 1006, 1038, 1058, 1081, 1098, 1142, 1161, 1193, 1208, 1222, 1229, 1243, 1278, 1298, 1315, 1317, 1329, 1353, 1362, 1402, 1426, 1433, 1449, 1464, 1467, 1470, 1475, 1479, 1479, 1494, 1520, 1594, 1596, 1623, 3027, 3030, 3037, 3050, 3056, 3115, 3115, 3117, 3126, 3127, 3130, 3206, 3240, 3272, 3527, 3666
Zero-point energy: 721.7 kJ/mol
Entropy at 298.15 K (vibrations below 60 cm^-1 counted as 60): 549.5 J/(mol K)
Rotational constants (GHz): 0.898, 0.201, 0.182

CP(C)c1ccc(Br)cn1, C7H9BrNP:

Frequencies (harmonic, cm-1): 34, 64, 130, 164, 199, 206, 227, 267, 271, 322, 370, 408, 481, 496, 634, 693, 727, 752, 759, 831, 850, 892, 918, 946, 976, 989, 1025, 1107, 1139, 1150, 1242, 1301, 1308, 1324, 1384, 1462, 1472, 1473, 1478, 1487, 1591, 1602, 3033, 3035, 3127, 3128, 3132, 3132, 3183, 3195, 3212
Zero-point energy: 378.8 kJ/mol
Entropy at 298.15 K (vibrations below 60 cm^-1 counted as 60): 438.0 J/(mol K)
Rotational constants (GHz): 2.806, 0.306, 0.297

CP(C)c1ccc(C(=O)CC(=O)Oc2cccc(NO)c2)cc1, C17H18NO4P:

Frequencies (harmonic, cm-1): 13, 19, 22, 41, 52, 60, 69, 91, 98, 105, 131, 162, 195, 205, 211, 237, 242, 266, 269, 278, 300, 337, 349, 357, 406, 411, 436, 455, 462, 482, 495, 532, 557, 580, 609, 618, 640, 679, 689, 701, 715, 729, 745, 774, 779, 793, 829, 837, 848, 863, 885, 887, 890, 921, 931, 963, 967, 982, 986, 999, 1002, 1016, 1033, 1046, 1065, 1109, 1124, 1133, 1160, 1173, 1189, 1209, 1249, 1283, 1298, 1303, 1305, 1314, 1321, 1328, 1344, 1349, 1394, 1423, 1452, 1462, 1464, 1468, 1479, 1482, 1515, 1525, 1534, 1599, 1644, 1648, 1661, 1747, 1815, 3022, 3029, 3079, 3112, 3116, 3127, 3128, 3138, 3169, 3177, 3192, 3192, 3194, 3204, 3208, 3244, 3526, 3822
Zero-point energy: 840.5 kJ/mol
Entropy at 298.15 K (vibrations below 60 cm^-1 counted as 60): 665.6 J/(mol K)
Rotational constants (GHz): 0.321, 0.158, 0.116